Conformers (computed, gas phase, atoms numbered as in the SMILES, hydrogens last, from a machine-learned potential, ±0.4 kJ/mol):

CC[C@@H]1NC[C@](CO)([N+](=O)[O-])S1

{"conformer": "1", "shape": "C1-C2-C3-N4 52°; C5-C6-C7-O8 -59°; C6-C7-O8-H24 -80°; C5-C6-N9-O10 141°; hydrogen bond O8-H···O10 2.27 Å", "delta_e_kj_per_mol": 0.00}
{"conformer": "2", "shape": "C1-C2-C3-N4 -179°; C5-C6-C7-O8 59°; C6-C7-O8-H24 60°; C5-C6-N9-O10 129°", "delta_e_kj_per_mol": 2.90}
{"conformer": "3", "shape": "C1-C2-C3-N4 -66°; C5-C6-C7-O8 60°; C6-C7-O8-H24 60°; C5-C6-N9-O10 -51°", "delta_e_kj_per_mol": 4.57}
{"conformer": "4", "shape": "C1-C2-C3-N4 52°; C5-C6-C7-O8 60°; C6-C7-O8-H24 60°; C5-C6-N9-O10 -49°", "delta_e_kj_per_mol": 5.05}
{"conformer": "5", "shape": "C1-C2-C3-N4 -66°; C5-C6-C7-O8 171°; C6-C7-O8-H24 67°; C5-C6-N9-O10 139°; hydrogen bond N4-H···O11 2.29 Å; hydrogen bond O8-H···O10 2.10 Å", "delta_e_kj_per_mol": 7.23}

CC[C@@H]1NC[C@@H]1C(=O)OC

{"conformer": "1", "shape": "C1-C2-C3-N4 -178°; C5-C6-C7-O8 -23°; C6-C7-O9-C10 177°", "delta_e_kj_per_mol": 0.00}
{"conformer": "2", "shape": "C1-C2-C3-N4 -70°; C5-C6-C7-O8 -8°; C6-C7-O9-C10 177°", "delta_e_kj_per_mol": 0.25}
{"conformer": "3", "shape": "C1-C2-C3-N4 -176°; C5-C6-C7-O8 -3°; C6-C7-O9-C10 177°", "delta_e_kj_per_mol": 2.59}
{"conformer": "4", "shape": "C1-C2-C3-N4 -68°; C5-C6-C7-O8 175°; C6-C7-O9-C10 -177°", "delta_e_kj_per_mol": 3.77}

CC[C@@H]1NC[C@H]1C(=O)OC

{"conformer": "1", "shape": "C1-C2-C3-N4 172°; C5-C6-C7-O8 39°; C6-C7-O9-C10 -178°", "delta_e_kj_per_mol": 0.00}
{"conformer": "2", "shape": "C1-C2-C3-N4 -67°; C5-C6-C7-O8 34°; C6-C7-O9-C10 -178°", "delta_e_kj_per_mol": 0.65}
{"conformer": "3", "shape": "C1-C2-C3-N4 -67°; C5-C6-C7-O8 41°; C6-C7-O9-C10 -179°", "delta_e_kj_per_mol": 0.69}
{"conformer": "4", "shape": "C1-C2-C3-N4 55°; C5-C6-C7-O8 39°; C6-C7-O9-C10 -178°", "delta_e_kj_per_mol": 4.25}

CC[C@@H]1NC[C@@]23NCC[C@@]2(C)CN[C@@H]3S1

{"conformer": "1", "shape": "C1-C2-C3-N4 -175°; C2 on C3 equatorial; N7 on C6 axial; C10 on C6 equatorial; N13 on C14 equatorial", "delta_e_kj_per_mol": 0.00}
{"conformer": "2", "shape": "C1-C2-C3-N4 59°; C2 on C3 equatorial; N7 on C6 axial; C10 on C6 equatorial; N13 on C14 equatorial", "delta_e_kj_per_mol": 1.46}
{"conformer": "3", "shape": "C1-C2-C3-N4 -175°; C2 on C3 equatorial; N7 on C6 axial; C10 on C6 equatorial; N13 on C14 equatorial", "delta_e_kj_per_mol": 17.65}
{"conformer": "4", "shape": "C1-C2-C3-N4 61°; C2 on C3 equatorial; N7 on C6 axial; C10 on C6 equatorial; N13 on C14 equatorial", "delta_e_kj_per_mol": 19.51}
{"conformer": "5", "shape": "C1-C2-C3-N4 -64°; C2 on C3 equatorial; N7 on C6 axial; C10 on C6 equatorial; N13 on C14 equatorial", "delta_e_kj_per_mol": 19.89}

CC[C@@H]1NC[C@]23NCC[C@@]2(C)CN[C@@H]3S1

{"conformer": "1", "shape": "C1-C2-C3-N4 -66°; C2 on C3 equatorial; N7 on C6 equatorial; C10 on C6 axial; N13 on C14 equatorial", "delta_e_kj_per_mol": 0.00}
{"conformer": "2", "shape": "C1-C2-C3-N4 56°; C2 on C3 equatorial; N7 on C6 equatorial; C10 on C6 axial; N13 on C14 equatorial", "delta_e_kj_per_mol": 1.55}
{"conformer": "3", "shape": "C1-C2-C3-N4 -67°", "delta_e_kj_per_mol": 15.83}
{"conformer": "4", "shape": "C1-C2-C3-N4 -178°", "delta_e_kj_per_mol": 16.97}
{"conformer": "5", "shape": "C1-C2-C3-N4 -165°; C2 on C3 axial; N7 on C6 axial; C10 on C6 equatorial; N13 on C14 axial", "delta_e_kj_per_mol": 17.75}

CC[C@@H]1NC[C@@H]2NCC[C@@H]2S1

{"conformer": "1", "shape": "C1-C2-C3-N4 -64°; C2 on C3 equatorial; N7 on C6 axial; C9 on C10 equatorial", "delta_e_kj_per_mol": 0.00}
{"conformer": "2", "shape": "C1-C2-C3-N4 60°; C2 on C3 equatorial; N7 on C6 axial; C9 on C10 equatorial", "delta_e_kj_per_mol": 2.04}
{"conformer": "3", "shape": "C1-C2-C3-N4 -176°; C2 on C3 equatorial; N7 on C6 axial; C9 on C10 equatorial", "delta_e_kj_per_mol": 5.50}
{"conformer": "4", "shape": "C1-C2-C3-N4 -66°; C2 on C3 equatorial; N7 on C6 axial; C9 on C10 equatorial", "delta_e_kj_per_mol": 6.01}
{"conformer": "5", "shape": "C1-C2-C3-N4 57°; C2 on C3 equatorial; N7 on C6 axial; C9 on C10 equatorial", "delta_e_kj_per_mol": 7.94}